Reaction enthalpies from bond strengths, computed (gas phase, 298.15 K, bond dissociation enthalpies in kcal/mol, from a machine-learned potential, ±0.4 kcal/mol):

C=C(C)C=CP + O -> OC=CP + C=CC: ΔH 12.4 kcal/mol
  broken: C-C in C=C(C)C=CP 112.1, O-H in O 118.6
  formed: C-O in OC=CP 110.7, C-H in C=CC 107.6

CCC=CP + Br -> CC(Br)C=CP + [H][H]: ΔH 11.1 kcal/mol
  broken: C-H in CCC=CP 83.5, Br-H in Br 87.2
  formed: C-Br in CC(Br)C=CP 55.5, H-H in [H][H] 104.1